## Heats of reaction (calculated, isolated molecules, 298.15 K, from a machine-learned potential, ±0.6 kcal/mol)

| reaction | type | heat of reaction (kcal/mol) | ΔG (kcal/mol) |
| --- | --- | --- | --- |
| OC1CCC(F)CC1 + ClCl (chlorine) -> OC1(Cl)CCC(F)CC1 + Cl (hydrogen chloride) | chlorination of a saturated carbon | -36.5 | -35.5 |
| OC1CCC(F)CC1 -> O=C1CCC(F)CC1 + [H][H] (hydrogen) | loss of hydrogen from the alcohol | 15.3 | 6.2 |
| OC1CCC(F)CC1 -> FC1CC=CCC1 + O (water) | loss of water | 10.8 | -0.8 |
| OC1CCC(F)CC1 + ClCl (chlorine) -> OC1CCC(F)(Cl)CC1 + Cl (hydrogen chloride) | chlorination of a saturated carbon | -33.4 | -32.5 |
| OCC1CCC(O)CC1 -> C=C1CCC(O)CC1 + O (water) | loss of water | 7.0 | -4.0 |
| OCC1CCC(O)CC1 + C (methane) -> CC1CCC(O)CC1 + CO (methanol) | exchange of groups with methane | 5.3 | 3.5 |
| OCC1CCC(O)CC1 -> OCC1CC=CCC1 + O (water) | loss of water | 10.6 | -0.8 |
| OCC1CCC(O)CC1 -> O=CC1CCC(O)CC1 + [H][H] (hydrogen) | loss of hydrogen from the alcohol | 16.9 | 8.2 |
| C#CC1CCC(C=C)C1 + O (water) -> C#CC1CCC(C(C)O)C1 | addition of water to the C=C bond | -13.1 | -0.9 |
| C#CC1CCC(C=C)C1 + [H][H] (hydrogen) -> C=CC1CCC(C=C)C1 | hydrogenation of the C#C bond to C=C | -40.6 | -32.0 |
| C#CC1CCC(C=C)C1 + C (methane) -> C#C (acetylene) + C=CC1CCC(C)C1 | exchange of groups with methane | 6.7 | 6.6 |
| C#CC1CCC(C=C)C1 + C (methane) -> C#CC1CCC(C)C1 + C=C (ethylene) | exchange of groups with methane | 5.2 | 4.4 |
| C#CC1CCC(CO)C1 -> C#CC1CCC(=C)C1 + O (water) | loss of water | 6.6 | -5.3 |
| C#CC1CCC(CO)C1 + C (methane) -> C#C (acetylene) + CC1CCC(CO)C1 | exchange of groups with methane | 7.3 | 6.6 |
| C#CC1CCC(CO)C1 + C (methane) -> C#CC1CCC(C)C1 + CO (methanol) | exchange of groups with methane | 6.3 | 3.5 |
| C#CC1CCC(CO)C1 + ClCl (chlorine) -> C#CC1CCC(CO)C1Cl + Cl (hydrogen chloride) | chlorination of a saturated carbon | -30.9 | -31.1 |
| C#CC1CCC(OC)C1 + C (methane) -> C#C (acetylene) + COC1CCC(C)C1 | exchange of groups with methane | 7.1 | 7.3 |
| C#CC1CCC(OC)C1 + [H][H] (hydrogen) -> C=CC1CCC(OC)C1 | hydrogenation of the C#C bond to C=C | -40.2 | -31.2 |
| C#CC1CCC(OC)C1 + ClCl (chlorine) -> C#CC1CC(Cl)C(OC)C1 + Cl (hydrogen chloride) | chlorination of a saturated carbon | -30.8 | -29.8 |
| C#CC1CCC(OC)C1 + ClCl (chlorine) -> C#CC1CCC(OCCl)C1 + Cl (hydrogen chloride) | chlorination of a saturated carbon | -32.0 | -30.9 |
| C=CC1CCC(C=C)C1 + Br (hydrogen bromide) -> C=CC1CCC(CCBr)C1 | addition of hydrogen bromide to the C=C bond | -16.8 | -5.5 |
| C=CC1CCC(C=C)C1 + ClCl (chlorine) -> C=CC1CC(Cl)C(C=C)C1 + Cl (hydrogen chloride) | chlorination of a saturated carbon | -31.3 | -30.2 |
| C=CC1CCC(C=C)C1 + Br (hydrogen bromide) -> C=CC1CCC(C(C)Br)C1 | addition of hydrogen bromide to the C=C bond | -20.2 | -8.5 |
| C=CC1CCC(C=C)C1 + ClCl (chlorine) -> C=CC1CCC(C=C)C1Cl + Cl (hydrogen chloride) | chlorination of a saturated carbon | -31.1 | -30.0 |